Calculated positions (Å), relaxed molecules. Atoms in the order of the SMILES, hydrogens last

C#CC[C@H]1C(=O)N[C@H]1O

16
C#CC[C@H]1C(=O)N[C@H]1O
C -1.028 -1.289 -2.034
C -0.886 -0.214 -1.507
C -0.686 1.064 -0.823
C -0.059 0.916 0.557
C -0.635 -0.179 1.469
O -1.690 -0.384 2.003
N 0.564 -0.846 1.479
C 1.285 0.131 0.672
O 1.885 -0.351 -0.482
H -1.179 -2.229 -2.506
H -1.652 1.557 -0.714
H -0.058 1.707 -1.440
H -0.029 1.883 1.056
H 0.889 -1.607 2.054
H 2.066 0.658 1.216
H 1.218 -0.818 -0.999

CC/C=C(/O)CCO

20
CC/C=C(/O)CCO
C -1.568 -1.130 -2.078
C -0.589 0.039 -1.978
C -0.835 0.880 -0.765
C -0.053 0.994 0.314
O -0.439 1.849 1.314
C 1.254 0.296 0.545
C 1.267 -0.549 1.806
O 1.206 0.337 2.928
H -2.597 -0.770 -2.064
H -1.419 -1.697 -2.996
H -1.444 -1.805 -1.231
H 0.433 -0.338 -1.997
H -0.696 0.664 -2.868
H -1.754 1.455 -0.747
H 0.059 1.622 2.108
H 2.053 1.038 0.627
H 1.487 -0.348 -0.300
H 2.185 -1.138 1.850
H 0.411 -1.227 1.811
H 1.038 -0.173 3.721